Molecules relaxed and distorted, computed positions (Å). Atoms in the order of the SMILES, hydrogens last

OB(O)OCC1CC1

Relaxed:
atom x y z
O1 2.113 0.334 0.686
B2 1.813 -0.988 0.812
O3 2.843 -1.829 1.112
O4 0.561 -1.531 0.660
C5 -0.617 -0.749 0.546
C6 -0.704 0.039 -0.734
C7 -0.461 1.529 -0.751
C8 -1.853 0.984 -0.897
H9 1.392 0.844 0.318
H10 2.531 -2.726 1.223
H11 -0.709 -0.072 1.402
H12 -1.442 -1.458 0.593
H13 -0.400 -0.509 -1.615
H14 -0.237 2.021 0.187
H15 0.013 1.961 -1.619
H16 -2.326 1.047 -1.865
H17 -2.519 1.105 -0.055

2.132 eV higher:
atom x y z
O1 2.072 0.428 0.706
B2 1.881 -0.969 0.951
O3 2.789 -1.899 1.019
O4 0.675 -1.500 0.758
C5 -0.665 -0.765 0.468
C6 -0.745 -0.017 -0.805
C7 -0.504 1.618 -0.741
C8 -1.848 1.011 -0.894
H9 1.301 0.896 0.246
H10 2.537 -2.742 1.235
H11 -0.650 -0.042 1.458
H12 -1.450 -1.376 0.613
H13 -0.321 -0.541 -1.586
H14 -0.191 2.117 0.145
H15 0.068 1.807 -1.583
H16 -2.378 0.944 -1.789
H17 -2.489 1.132 -0.027

C=C[C@H](OC/C=C\OC)P(C)C

Relaxed:
atom x y z
C1 -0.526 1.359 -2.620
C2 0.345 1.331 -1.613
C3 0.023 0.862 -0.226
O4 -1.231 0.210 -0.151
C5 -1.147 -1.175 -0.498
C6 -0.506 -1.978 0.589
C7 0.687 -2.564 0.484
O8 1.427 -2.507 -0.654
C9 2.727 -3.060 -0.523
P10 0.097 2.303 0.953
C11 -1.492 3.114 0.528
C12 -0.403 1.427 2.485
H13 -1.541 1.012 -2.482
H14 -0.239 1.727 -3.594
H15 1.357 1.690 -1.759
H16 0.817 0.184 0.113
H17 -0.602 -1.295 -1.436
H18 -2.177 -1.491 -0.650
H19 -1.027 -2.073 1.531
H20 1.123 -3.129 1.301
H21 3.204 -2.967 -1.492
H22 3.309 -2.514 0.221
H23 2.675 -4.114 -0.242
H24 -1.419 3.561 -0.462
H25 -2.318 2.406 0.544
H26 -1.681 3.911 1.247
H27 -0.548 2.158 3.280
H28 -1.323 0.863 2.336
H29 0.390 0.746 2.793

0.395 eV higher:
atom x y z
C1 -0.557 1.359 -2.611
C2 0.322 1.335 -1.603
C3 0.002 0.859 -0.215
O4 -1.211 0.218 -0.173
C5 -1.149 -1.189 -0.494
C6 -0.514 -1.944 0.581
C7 0.681 -2.551 0.469
O8 1.379 -2.529 -0.653
C9 2.689 -3.064 -0.505
P10 0.133 2.250 0.935
C11 -1.502 3.121 0.500
C12 -0.414 1.422 2.491
H13 -1.553 1.040 -2.481
H14 -0.257 1.772 -3.605
H15 1.373 1.715 -1.769
H16 0.823 0.165 0.112
H17 -0.616 -1.314 -1.411
H18 -2.210 -1.493 -0.625
H19 -1.033 -2.081 1.534
H20 1.128 -3.176 1.288
H21 3.216 -2.970 -1.481
H22 3.292 -2.527 0.172
H23 2.670 -4.123 -0.233
H24 -1.416 3.586 -0.456
H25 -2.300 2.410 0.514
H26 -1.677 3.911 1.203
H27 -0.532 2.169 3.289
H28 -1.342 0.882 2.354
H29 0.392 0.766 2.785